## Computed bond lengths and angles of O=C(O)[C@@H]1O[C@@H]1c1ccncc1 (isolated molecules, atoms numbered as in the SMILES, hydrogens last)

{"bond": "O1=C2", "length_angstrom": 1.203}
{"bond": "C2-O3", "length_angstrom": 1.338}
{"bond": "C2-C4", "length_angstrom": 1.493}
{"bond": "C4-O5", "length_angstrom": 1.417}
{"bond": "O5-C6", "length_angstrom": 1.421}
{"bond": "C6-C7", "length_angstrom": 1.484}
{"bond": "C7:C8", "length_angstrom": 1.392}
{"bond": "C8:C9", "length_angstrom": 1.388}
{"bond": "C9:N10", "length_angstrom": 1.336}
{"bond": "N10:C11", "length_angstrom": 1.335}
{"bond": "C11:C12", "length_angstrom": 1.390}
{"bond": "C6-C4", "length_angstrom": 1.477}
{"bond": "C12:C7", "length_angstrom": 1.389}

{"angle": "O1-C2-O3", "value_degrees": 124.3}
{"angle": "O1-C2-C4", "value_degrees": 121.8}
{"angle": "O3-C2-C4", "value_degrees": 114.0}
{"angle": "C2-C4-O5", "value_degrees": 119.7}
{"angle": "C2-C4-C6", "value_degrees": 121.2}
{"angle": "O5-C4-C6", "value_degrees": 58.7}
{"angle": "C4-O5-C6", "value_degrees": 62.7}
{"angle": "O5-C6-C7", "value_degrees": 117.9}
{"angle": "O5-C6-C4", "value_degrees": 58.5}
{"angle": "C7-C6-C4", "value_degrees": 123.2}
{"angle": "C6-C7-C8", "value_degrees": 119.8}
{"angle": "C6-C7-C12", "value_degrees": 121.9}
{"angle": "C8-C7-C12", "value_degrees": 118.2}
{"angle": "C7-C8-C9", "value_degrees": 118.7}